Distorted molecules: computed positions (Å) and forces (kJ/mol/Å, ±0.9); atoms in the order of the SMILES, hydrogens last

CC/C=C(/O)C[SiH3]

Energy above the relaxed shape: 176.1 kJ/mol

atom	x (Å)	y (Å)	z (Å)	Fx (kJ/mol/Å)	Fy (kJ/mol/Å)	Fz (kJ/mol/Å)
C1	1.095	-0.617	2.150	-7.6	282.0	42.1
C2	0.694	-1.233	0.839	261.0	-105.9	-62.9
C3	1.160	-0.433	-0.417	-215.6	20.0	26.6
C4	0.274	0.154	-1.345	407.2	-324.4	414.1
O5	0.811	0.790	-2.340	-179.9	169.7	-306.2
C6	-1.127	0.015	-1.378	-312.1	-164.1	377.4
Si7	-2.024	1.398	-0.446	710.2	93.2	216.6
H8	2.143	-0.389	2.255	63.8	-7.3	-49.2
H9	0.626	0.420	2.263	27.9	-129.3	-8.8
H10	0.902	-1.156	3.055	-67.2	-68.9	24.1
H11	1.166	-2.269	0.833	-25.1	103.1	-31.8
H12	-0.322	-1.472	0.921	-167.6	12.3	-53.0
H13	2.262	-0.282	-0.508	-100.7	-5.1	-5.6
H14	1.702	0.900	-2.161	250.7	36.3	28.4
H15	-1.553	-0.954	-0.818	118.3	181.8	-136.3
H16	-1.504	0.042	-2.325	-86.1	-20.4	-267.8
H17	-3.294	1.369	-0.557	-554.7	-9.4	-67.4
H18	-1.350	2.714	-0.861	-69.2	-66.0	10.6
H19	-1.623	1.269	1.097	-53.0	2.4	-151.0

CC#Cc1ccc(Cc2ccccc2)[nH]1

Energy above the relaxed shape: 256.7 kJ/mol

atom	x (Å)	y (Å)	z (Å)	Fx (kJ/mol/Å)	Fy (kJ/mol/Å)	Fz (kJ/mol/Å)
C1	-2.295	-0.553	-4.855	-313.5	323.5	70.5
C2	-2.287	-0.526	-3.401	98.2	-66.3	136.3
C3	-2.096	-0.666	-2.201	-68.4	39.2	86.6
C4	-2.019	-0.636	-0.719	-74.3	-109.9	-424.8
C5	-2.672	-1.408	0.240	-4.8	89.8	-220.4
C6	-2.088	-0.968	1.424	-405.5	-479.8	382.0
C7	-1.154	-0.120	1.169	436.2	383.4	189.5
C8	-0.273	0.591	2.215	145.2	57.3	-346.7
C9	1.241	0.690	1.747	-574.0	-945.6	74.8
C10	1.804	-0.597	1.447	227.6	169.1	-4.8
C11	3.225	-0.525	1.109	-404.2	-718.8	-19.0
C12	3.877	0.600	1.020	395.8	406.3	-24.2
C13	3.281	1.827	1.383	-37.6	-312.4	-80.4
C14	1.934	1.732	1.718	333.6	933.9	27.8
N15	-1.063	0.135	-0.169	-8.1	-22.2	235.6
H16	-1.677	0.280	-5.232	-33.3	-44.7	-5.4
H17	-2.007	-1.458	-5.245	59.1	-196.4	-89.1
H18	-3.436	-0.324	-5.099	231.4	-50.6	-17.8
H19	-3.484	-2.090	0.001	37.7	19.9	34.3
H20	-2.417	-1.452	2.425	95.5	130.8	-160.1
H21	-0.332	0.117	3.136	-14.6	-91.0	150.3
H22	-0.567	1.602	2.310	-69.2	109.9	33.4
H23	1.235	-1.543	1.535	50.8	80.5	-19.7
H24	3.659	-1.589	0.838	-39.2	239.0	52.7
H25	4.972	0.590	0.707	-152.6	5.7	40.6
H26	3.830	2.697	1.253	53.9	155.1	12.4
H27	1.454	2.729	1.954	31.8	-113.0	-12.5
H28	-0.386	0.796	-0.474	2.2	7.5	-102.1

N#Cc1ccc([C@@H]2C=C(Cl)C2)cc1

Energy above the relaxed shape: 58.1 kJ/mol

atom	x (Å)	y (Å)	z (Å)	Fx (kJ/mol/Å)	Fy (kJ/mol/Å)	Fz (kJ/mol/Å)
N1	1.975	-1.299	-4.714	0.6	0.3	-1.0
C2	1.465	-1.038	-3.708	-0.5	0.3	1.4
C3	0.832	-0.721	-2.460	1.4	0.1	-2.1
C4	-0.323	-1.400	-2.074	-3.4	-3.2	2.9
C5	-0.928	-1.089	-0.864	15.5	-3.1	-25.2
C6	-0.399	-0.107	-0.028	-130.0	-42.6	60.2
C7	-1.162	0.137	1.300	852.5	444.5	-38.5
C8	-1.054	1.644	1.755	-77.6	-84.0	-9.0
C9	-0.320	1.368	2.836	-18.3	-28.9	-41.5
Cl10	0.256	2.311	4.138	9.6	-0.9	-10.5
C11	-0.167	-0.103	2.567	-103.1	-30.9	-1.1
C12	0.756	0.569	-0.430	-10.4	11.6	34.1
C13	1.373	0.268	-1.633	-7.3	-8.1	1.0
H14	-0.738	-2.161	-2.718	0.5	-0.8	-2.1
H15	-1.825	-1.617	-0.566	0.5	-0.5	-2.0
H16	-2.020	-0.287	1.350	-532.2	-263.9	30.5
H17	-1.498	2.539	1.350	-1.2	8.1	1.9
H18	-0.624	-0.767	3.298	14.5	1.0	19.7
H19	0.846	-0.433	2.340	-11.6	-2.1	-19.8
H20	1.171	1.338	0.207	0.4	1.7	-0.2
H21	2.266	0.790	-1.940	-0.1	1.2	1.3

CC#C[C@H]1[C@@H]2[C@@H](c3cccs3)[C@H]12

Energy above the relaxed shape: 570.9 kJ/mol

atom	x (Å)	y (Å)	z (Å)	Fx (kJ/mol/Å)	Fy (kJ/mol/Å)	Fz (kJ/mol/Å)
C1	-4.912	-0.896	-1.113	23.5	226.3	737.6
C2	-3.658	-0.432	-0.494	724.3	425.1	311.1
C3	-2.554	0.197	-0.043	-1108.3	-558.6	-386.9
C4	-1.504	0.812	0.552	223.8	-38.7	-258.6
C5	-0.368	0.045	0.848	222.1	-725.2	71.2
C6	0.804	0.834	0.766	94.9	368.8	77.4
C7	2.271	0.157	0.591	-975.5	410.6	178.0
C8	3.006	0.569	-0.350	301.5	257.9	-785.0
C9	4.257	-0.083	-0.372	-32.6	-264.1	443.3
C10	4.299	-0.939	0.860	-360.4	520.0	-419.4
S11	2.870	-0.632	1.800	271.5	-362.4	247.9
C12	-0.309	0.764	-0.451	141.0	205.3	703.0
H13	-4.889	-1.861	-1.229	4.6	-510.4	-108.2
H14	-5.065	-0.361	-1.890	-123.2	305.7	-534.5
H15	-5.751	-0.682	-0.357	104.1	-24.5	-104.9
H16	-1.522	1.700	0.988	-99.4	371.7	200.4
H17	-0.232	-1.135	0.991	-96.9	264.6	-26.3
H18	0.719	1.894	1.486	69.2	-270.1	-206.2
H19	2.610	1.264	-1.235	95.1	-155.9	213.2
H20	5.059	-0.044	-1.054	53.2	13.1	-65.0
H21	5.030	-1.453	1.230	407.7	-281.6	186.4
H22	-0.014	0.496	-1.334	60.0	-177.7	-474.4